Bond lengths and angles (computed, gas phase, atoms numbered as in the SMILES, hydrogens last):

NC(=O)/C=N/C(=O)Cc1ccc([N+](=O)[O-])cc1:

bond	length (Å)
N1-C2	1.348
C2=O3	1.216
C2-C4	1.503
C4=N5	1.269
N5-C6	1.415
C6=O7	1.204
C6-C8	1.515
C8-C9	1.508
C9:C10	1.397
C10:C11	1.387
C11:C12	1.386
C12-N13	1.469
N13=O14	1.222
N13-O15	1.222
C12:C16	1.385
C16:C17	1.389
C17:C9	1.394
N1-H18	1.003
N1-H19	1.002
C4-H20	1.090
C8-H21	1.089
C8-H22	1.088
C10-H23	1.082
C11-H24	1.078
C16-H25	1.078
C17-H26	1.081

angle	value (degrees)
N1-C2-O3	125.5
N1-C2-C4	114.9
O3-C2-C4	119.7
C2-C4-N5	121.1
C4-N5-C6	118.3
N5-C6-O7	122.3
N5-C6-C8	113.4
O7-C6-C8	124.2
C6-C8-C9	110.0
C8-C9-C10	119.6
C8-C9-C17	121.0
C10-C9-C17	119.3
C9-C10-C11	120.7
C10-C11-C12	118.4

NC(=O)/C=N/C(=O)Cc1cccs1:

bond	length (Å)
N1-C2	1.348
C2=O3	1.216
C2-C4	1.503
C4=N5	1.268
N5-C6	1.410
C6=O7	1.203
C6-C8	1.519
C8-C9	1.497
C9:C10	1.368
C10:C11	1.422
C11:C12	1.364
C12:S13	1.713
S13:C9	1.722
N1-H14	1.003
N1-H15	1.002
C4-H16	1.090
C8-H17	1.090
C8-H18	1.088
C10-H19	1.080
C11-H20	1.078
C12-H21	1.077

angle	value (degrees)
N1-C2-O3	125.4
N1-C2-C4	114.7
O3-C2-C4	119.9
C2-C4-N5	120.7
C4-N5-C6	119.7
N5-C6-O7	122.2
N5-C6-C8	113.7
O7-C6-C8	124.0
C6-C8-C9	110.7
C8-C9-C10	127.9
C8-C9-S13	121.0
C10-C9-S13	110.9
C9-C10-C11	113.0
C10-C11-C12	112.3

NC(=O)CC(=O)/N=C/B(O)O:

bond	length (Å)
N1-C2	1.350
C2=O3	1.215
C2-C4	1.525
C4-C5	1.508
C5=O6	1.211
C5-N7	1.408
N7=C8	1.281
C8-B9	1.582
B9-O10	1.352
B9-O11	1.352
N1-H12	1.004
N1-H13	1.007
C4-H14	1.094
C4-H15	1.086
C8-H16	1.093
O10-H17	0.963
O11-H18	0.960

angle	value (degrees)
N1-C2-O3	124.0
N1-C2-C4	116.4
O3-C2-C4	119.5
C2-C4-C5	118.5
C4-C5-O6	125.4
C4-C5-N7	113.2
O6-C5-N7	121.4
C5-N7-C8	119.1
N7-C8-B9	117.4
C8-B9-O10	119.7
C8-B9-O11	118.3
O10-B9-O11	122.0

NC(=O)CC(=O)/N=C\B(O)O:

bond	length (Å)
N1-C2	1.353
C2=O3	1.215
C2-C4	1.523
C4-C5	1.507
C5=O6	1.222
C5-N7	1.388
N7=C8	1.279
C8-B9	1.594
B9-O10	1.350
B9-O11	1.354
N1-H12	1.006
N1-H13	1.004
C4-H14	1.094
C4-H15	1.086
C8-H16	1.089
O10-H17	0.965
O11-H18	0.960

angle	value (degrees)
N1-C2-O3	123.8
N1-C2-C4	116.1
O3-C2-C4	120.0
C2-C4-C5	117.4
C4-C5-O6	124.1
C4-C5-N7	113.0
O6-C5-N7	122.5
C5-N7-C8	124.1
N7-C8-B9	127.6
C8-B9-O10	123.5
C8-B9-O11	115.2
O10-B9-O11	121.2